**Calculated reaction enthalpies from bond strengths (isolated molecules, 298.15 K, bond dissociation enthalpies in kJ/mol, ±1.9 kJ/mol)**

OCCC=CBr + O (water) → OCCC=C(O)Br + [H][H] (hydrogen); broken C-H in OCCC=CBr 453.9, O-H in O (water) 496.4; formed C-O in OCCC=C(O)Br 456.2, H-H in [H][H] (hydrogen) 435.4; ΔH 950.3 - 891.6 = 58.7 kJ/mol

[SiH3]C=CBr + CCl (chloromethane) → CBr (bromomethane) + [SiH3]C=CCl; broken Br-C in [SiH3]C=CBr 328.2, C-Cl in CCl (chloromethane) 349.7; formed Br-C in CBr (bromomethane) 293.5, C-Cl in [SiH3]C=CCl 390.1; ΔH 677.9 - 683.6 = -5.7 kJ/mol

CC(=O)OC=CC#N + OO (hydrogen peroxide) → N#CO + CC(=O)OC=CO; broken C-C in CC(=O)OC=CC#N 562.9, O-O in OO (hydrogen peroxide) 209.5; formed C-O in N#CO 491.9, C-O in CC(=O)OC=CO 464.6; ΔH 772.4 - 956.5 = -184.1 kJ/mol

CC(C)(C)C=CC#N + [H][H] (hydrogen) → C (methane) + CC(C)C=CC#N; broken C-C in CC(C)(C)C=CC#N 292.7, H-H in [H][H] (hydrogen) 435.4; formed C-H in C (methane) 438.0, C-H in CC(C)C=CC#N 334.9; ΔH 728.1 - 772.9 = -44.8 kJ/mol